**Tautomers, computed (isolated molecules, 298.15 K, ±1.7 kJ/mol)**

tautomer A	tautomer B	ΔH (A to B) (kJ/mol)	ΔG (A to B) (kJ/mol)	B at equilibrium (%)
CC#Cc1cc(=N)o[nH]1	CC#Cc1cc(N)on1	-65	-66	>99
CC#CC1=NOC(=N)C1	CC#Cc1cc(N)on1	-35	-35	>99
NCCC=NC=[N+]([O-])O	NCCC=NC[N+](=O)[O-]	-35	-36	>99